Reaction enthalpies from bond strengths, calculated (gas phase, 298.15 K, bond dissociation enthalpies in kJ/mol, ±2 kJ/mol)

COP(=O)(C=CO)OC + C -> COP(C)(=O)OC + C=CO: ΔH 47 kJ/mol
  broken: P-C in COP(=O)(C=CO)OC 473, C-H in C 438
  formed: P-C in COP(C)(=O)OC 391, C-H in C=CO 473

CC(=O)OCC(=N)c1ccco1 + C -> Cc1ccco1 + CC(=O)OCC=N: ΔH 35 kJ/mol
  broken: C-C in CC(=O)OCC(=N)c1ccco1 471, C-H in C 438
  formed: C-C in Cc1ccco1 472, C-H in CC(=O)OCC=N 402

C1CC2NCSC2O1 + Cl -> ClC1CC2NCSC2O1 + [H][H]: ΔH 43 kJ/mol
  broken: C-H in C1CC2NCSC2O1 397, Cl-H in Cl 431
  formed: C-Cl in ClC1CC2NCSC2O1 350, H-H in [H][H] 435